Computed bond dissociation enthalpies (gas phase, 298.15 K, machine-learned potential, ±0.02 eV):

**CCc1cc([N+](=O)[O-])ccn1**

| bond | radicals formed | bond dissociation enthalpy (eV) |
| --- | --- | --- |
| C-H | CCc1cc([N+](=O)[O-])[c]cn1 + [H] | 5.055 |
| C-H | CCc1[c]c([N+](=O)[O-])ccn1 + [H] | 5.016 |
| C-H | CCc1cc([N+](=O)[O-])c[c]n1 + [H] | 4.682 |
| C-H | [CH2]Cc1cc([N+](=O)[O-])ccn1 + [H] | 4.426 |
| C-C | [CH2]C + O=[N+]([O-])c1c[c]ncc1 | 4.362 |
| C-H | C[CH]c1cc([N+](=O)[O-])ccn1 + [H] | 3.790 |
| C-C | [CH3] + [CH2]c1cc([N+](=O)[O-])ccn1 | 3.438 |
| C-N | CCc1c[c]ccn1 + O=[N+][O-] | 3.072 |

**O=C(NC1Cc2cnncc2C1)c1cnnnc1**

| bond | radicals formed | bond dissociation enthalpy (eV) |
| --- | --- | --- |
| C-H | O=C(NC1Cc2[c]nncc2C1)c1cnnnc1 + [H] | 4.708 |
| N-H | O=C([N]C1Cc2cnncc2C1)c1cnnnc1 + [H] | 4.622 |
| C-H | O=C(NC1Cc2cnncc2C1)c1[c]nnnc1 + [H] | 4.543 |
| C-N | O=[C]c1cnnnc1 + [NH]C1Cc2cnncc2C1 | 4.300 |
| C-C | O=[C]NC1Cc2cnncc2C1 + [c]1cnnnc1 | 4.239 |
| C-N | [NH]C(=O)c1cnnnc1 + [CH]1Cc2cnncc2C1 | 4.057 |
| C-H | O=C(N[C]1Cc2cnncc2C1)c1cnnnc1 + [H] | 3.999 |
| C-H | O=C(NC1[CH]c2cnncc2C1)c1cnnnc1 + [H] | 3.856 |

**c1cnc(-c2cccs2)nc1**

| bond | radicals formed | bond dissociation enthalpy (eV) |
| --- | --- | --- |
| C-C | [c]1ncccn1 + [c]1cccs1 | 5.344 |
| C-H | [c]1ccc(-c2ncccn2)s1 + [H] | 5.088 |
| C-H | [c]1ccsc1-c1ncccn1 + [H] | 5.065 |
| C-H | [c]1csc(-c2ncccn2)c1 + [H] | 5.010 |
| C-H | [c]1cnc(-c2cccs2)nc1 + [H] | 4.985 |
| C-H | [c]1ccnc(-c2cccs2)n1 + [H] | 4.623 |

**O=C(NC(C1CC1)C(F)(F)F)c1ccccc1**

| bond | radicals formed | bond dissociation enthalpy (eV) |
| --- | --- | --- |
| C-F | O=C(NC([C](F)F)C1CC1)c1ccccc1 + [F] | 5.554 |
| C-H | O=C(NC(C1CC1)C(F)(F)F)c1c[c]ccc1 + [H] | 4.899 |
| C-H | O=C(NC(C1CC1)C(F)(F)F)c1cc[c]cc1 + [H] | 4.897 |
| C-H | O=C(NC(C1CC1)C(F)(F)F)c1[c]cccc1 + [H] | 4.811 |
| C-H | O=C(NC(C1[CH]C1)C(F)(F)F)c1ccccc1 + [H] | 4.739 |
| C-H | O=C(NC([C]1CC1)C(F)(F)F)c1ccccc1 + [H] | 4.675 |
| N-H | O=C([N]C(C1CC1)C(F)(F)F)c1ccccc1 + [H] | 4.629 |
| C-C | O=[C]NC(C1CC1)C(F)(F)F + [c]1ccccc1 | 4.441 |
| C-H | O=C(N[C](C1CC1)C(F)(F)F)c1ccccc1 + [H] | 4.274 |
| C-N | O=[C]c1ccccc1 + [NH]C(C1CC1)C(F)(F)F | 4.229 |
| C-C | O=C(N[CH]C(F)(F)F)c1ccccc1 + [CH]1CC1 | 4.077 |
| C-N | [NH]C(=O)c1ccccc1 + FC(F)(F)[CH]C1CC1 | 4.010 |
| C-C | O=C(N[CH]C1CC1)c1ccccc1 + F[C](F)F | 3.978 |

**CCOC(=S)C[SiH3]**

| bond | radicals formed | bond dissociation enthalpy (eV) |
| --- | --- | --- |
| C-H | [CH2]COC(=S)C[SiH3] + [H] | 4.460 |
| C-H | C[CH]OC(=S)C[SiH3] + [H] | 4.245 |
| C-O | CC[O] + [SiH3]C[C]=S | 4.110 |
| Si-H | CCOC(=S)C[SiH2] + [H] | 3.999 |
| C-C | [CH3] + [CH2]OC(=S)C[SiH3] | 3.931 |
| C-H | CCOC(=S)[CH][SiH3] + [H] | 3.911 |
| C-C | CCO[C]=S + [CH2][SiH3] | 3.846 |
| C-Si | [CH2]C(=S)OCC + [SiH3] | 3.365 |
| C-O | [CH2]C + [O]C(=S)C[SiH3] | 2.825 |

**C#Cc1c[nH]c2cc(S)ccc12**

| bond | radicals formed | bond dissociation enthalpy (eV) |
| --- | --- | --- |
| C-C | [C]#C + Sc1ccc2[c]c[nH]c2c1 | 6.430 |
| C-H | [C]#Cc1c[nH]c2cc(S)ccc12 + [H] | 5.404 |
| C-H | C#Cc1[c][nH]c2cc(S)ccc12 + [H] | 5.215 |
| C-H | C#Cc1c[nH]c2[c]c(S)ccc12 + [H] | 4.944 |
| C-H | C#Cc1c[nH]c2cc(S)c[c]c12 + [H] | 4.944 |
| C-H | C#Cc1c[nH]c2cc(S)[c]cc12 + [H] | 4.911 |
| C-S | C#Cc1c[nH]c2c[c]ccc12 + [SH] | 3.807 |
| N-H | C#CC1=C[N]c2cc(S)ccc21 + [H] | 3.787 |
| S-H | C#Cc1c[nH]c2cc([S])ccc12 + [H] | 3.389 |

**COc1ccc(C2CC2)c(C)c1**

| bond | radicals formed | bond dissociation enthalpy (eV) |
| --- | --- | --- |
| C-C | COc1cc[c]c(C)c1 + [CH]1CC1 | 4.889 |
| C-H | COc1[c]cc(C2CC2)c(C)c1 + [H] | 4.886 |
| C-H | COc1[c]c(C)c(C2CC2)cc1 + [H] | 4.876 |
| C-H | COc1c[c]c(C2CC2)c(C)c1 + [H] | 4.858 |
| C-H | COc1ccc(C2[CH]C2)c(C)c1 + [H] | 4.708 |
| C-C | COc1c[c]c(C2CC2)cc1 + [CH3] | 4.440 |
| C-O | C[O] + Cc1c[c]ccc1C1CC1 | 4.409 |
| C-H | [CH2]Oc1ccc(C2CC2)c(C)c1 + [H] | 4.222 |
| C-H | COc1ccc([C]2CC2)c(C)c1 + [H] | 4.194 |
| C-H | [CH2]c1cc(OC)ccc1C1CC1 + [H] | 3.908 |
| C-O | [CH3] + Cc1cc([O])ccc1C1CC1 | 2.746 |

**CC(=O)CC(=O)N(C)Cc1ccccc1**

| bond | radicals formed | bond dissociation enthalpy (eV) |
| --- | --- | --- |
| C-H | CC(=O)CC(=O)N(C)Cc1cc[c]cc1 + [H] | 4.894 |
| C-H | CC(=O)CC(=O)N(C)Cc1c[c]ccc1 + [H] | 4.884 |
| C-H | CC(=O)CC(=O)N(C)Cc1[c]cccc1 + [H] | 4.872 |
| C-C | [CH2]N(C)C(=O)CC(C)=O + [c]1ccccc1 | 4.181 |
| C-H | [CH2]C(=O)CC(=O)N(C)Cc1ccccc1 + [H] | 4.160 |
| C-H | CC(=O)[CH]C(=O)N(C)Cc1ccccc1 + [H] | 4.065 |
| C-N | CC(=O)C[C]=O + C[N]Cc1ccccc1 | 4.059 |
| C-H | [CH2]N(Cc1ccccc1)C(=O)CC(C)=O + [H] | 4.025 |
| C-N | CC(=O)CC(=O)[N]Cc1ccccc1 + [CH3] | 3.947 |
| C-C | [CH3] + CN(Cc1ccccc1)C(=O)C[C]=O | 3.784 |
| C-H | CC(=O)CC(=O)N(C)[CH]c1ccccc1 + [H] | 3.777 |
| C-C | C[C]=O + [CH2]C(=O)N(C)Cc1ccccc1 | 3.506 |
| C-C | [CH2]C(C)=O + CN([C]=O)Cc1ccccc1 | 3.475 |
| C-N | C[N]C(=O)CC(C)=O + [CH2]c1ccccc1 | 3.461 |